Geometry and vibrations of C[S@](=O)[C@H]1[C@H]2[C@H](C=O)[C@H]21, C6H8O2S (calculated, gas phase, Å, at the energy minimum):

17
C6H8O2S
O 0.532 0.724 -3.512
H -1.608 -1.030 3.182
C 0.300 -0.491 -1.479
H -2.098 -0.085 1.749
H -0.822 1.518 -1.168
H 0.123 -1.498 -1.121
S 0.122 -0.949 1.585
C 0.377 0.514 0.569
O 1.241 -0.994 2.555
H -0.991 0.629 2.973
C 0.401 -0.343 -2.961
H 0.351 -1.277 -3.543
C -1.297 -0.281 2.459
H 1.975 1.052 -1.035
H 0.523 1.398 1.182
C 1.169 0.436 -0.684
C -0.297 0.679 -0.750

Vibrational wavenumbers, cm⁻¹: 50, 72, 121, 160, 204, 217, 238, 283, 357, 425, 455, 667, 699, 720, 775, 785, 861, 908, 948, 965, 981, 1010, 1022, 1096, 1104, 1115, 1136, 1170, 1216, 1284, 1329, 1374, 1405, 1427, 1454, 1474, 1771, 2967, 3041, 3128, 3143, 3146, 3160, 3262, 3274
Zero-point energy: 3.496 eV
Entropy at 298.15 K (vibrations below 60 cm^-1 counted as 60): 407.4 J/(mol K)
Rotational constants (GHz): 4.140, 0.705, 0.678